Vibrations, computed (gas phase, harmonic)

N[C@H]1CCC[C@@](/C=N\O)(OC(F)(F)F)C1, C8H13F3N2O2:

Harmonic vibrations (cm^-1): 45, 55, 75, 109, 147, 165, 197, 225, 246, 257, 271, 318, 330, 376, 403, 410, 443, 466, 484, 487, 540, 581, 630, 670, 683, 723, 814, 837, 859, 869, 875, 911, 915, 944, 966, 984, 1002, 1055, 1072, 1088, 1114, 1137, 1183, 1191, 1207, 1235, 1265, 1280, 1291, 1309, 1329, 1332, 1353, 1360, 1385, 1391, 1399, 1419, 1433, 1490, 1493, 1501, 1514, 1657, 1703, 2954, 3031, 3036, 3054, 3059, 3079, 3091, 3108, 3131, 3179, 3496, 3582, 3837
Zero-point energy: 587.0 kJ/mol
Entropy at 298.15 K (vibrations below 60 cm^-1 counted as 60): 493.6 J/(mol K)
Rotational constants (GHz): 0.927, 0.437, 0.372

NCC[C@H](N)CBr, C4H11BrN2:

Harmonic vibrations (cm^-1): 62, 105, 168, 194, 214, 261, 349, 380, 427, 440, 563, 707, 813, 836, 861, 903, 932, 983, 1007, 1072, 1093, 1117, 1179, 1200, 1232, 1264, 1322, 1328, 1376, 1394, 1429, 1439, 1474, 1480, 1531, 1651, 1661, 2995, 3036, 3052, 3062, 3084, 3089, 3159, 3486, 3496, 3576, 3584
Zero-point energy: 419.1 kJ/mol
Entropy at 298.15 K (vibrations below 60 cm^-1 counted as 60): 389.3 J/(mol K)
Rotational constants (GHz): 3.915, 0.703, 0.690